**Computed electron affinities of radicals (isolated molecules, 298.15 K, from a machine-learned potential, ±2 kJ/mol)**

{"radical": "[O]CC=CC=O", "anion": "O=CC=CC[O-]", "electron_affinity_kj_per_mol": 243}
{"radical": "[CH2]C(=O)OC(C)CCN", "anion": "[CH2-]C(=O)OC(C)CCN", "electron_affinity_kj_per_mol": 189}
{"radical": "CC(=O)OC(C)CC[NH]", "anion": "CC(=O)OC(C)CC[NH-]", "electron_affinity_kj_per_mol": 93}
{"radical": "[CH2]C(=O)CCCC(C)C", "anion": "[CH2-]C(=O)CCCC(C)C", "electron_affinity_kj_per_mol": 184}
{"radical": "CC(=O)[CH]CCC(C)C", "anion": "CC(=O)[CH-]CCC(C)C", "electron_affinity_kj_per_mol": 176}
{"radical": "OC(O)([S])CC(F)F", "anion": "OC(O)([S-])CC(F)F", "electron_affinity_kj_per_mol": 301}
{"radical": "[O]c1ncccc1C1CC1", "anion": "[O-]c1ncccc1C1CC1", "electron_affinity_kj_per_mol": 254}